Pair of linked rings of single atoms of Ca and F, Ca12F12, computed

Start (Å):
F (4.08, -0.01, -0.00); Ca (3.38, 2.01, 0.05); F (1.88, 3.34, 0.00); Ca (0.05, 4.00, -0.02); F (-2.11, 3.55, -0.11); Ca (-3.40, 1.98, 0.06); F (-3.85, 0.04, 0.05); Ca (-3.30, -1.77, 0.07); F (-2.07, -3.51, 0.06); Ca (0.01, -3.86, -0.05); F (1.90, -3.32, -0.01); Ca (3.40, -2.01, 0.03); F (8.22, 0.04, 0.01); Ca (7.46, 0.05, 1.95); F (5.97, 0.24, 3.32); Ca (4.16, 0.05, 3.94); F (2.05, -0.05, 3.61); Ca (0.80, -0.06, 1.90); F (0.22, 0.03, 0.03); Ca (0.77, -0.04, -2.06); F (2.06, 0.07, -3.57); Ca (4.19, 0.04, -3.84); F (6.03, 0.03, -3.38); Ca (7.43, 0.07, -2.12)

Relaxed: Ca12F12
Energy released: 8.0 eV, ±2%

Relaxed positions (Å):
F (5.86, -1.46, 0.15); Ca (3.49, 2.15, 0.11); F (2.22, 3.90, 0.01); Ca (0.20, 3.28, -0.30); F (-1.81, 3.60, 0.43); Ca (-2.55, 1.57, 0.29); F (-3.66, -0.24, -0.08); Ca (-2.44, -1.90, 0.51); F (-1.48, -3.83, 0.45); Ca (0.45, -3.52, -0.44); F (2.56, -3.62, -0.11); Ca (3.60, -1.74, 0.08); F (7.89, 0.34, -0.20); Ca (6.64, 0.14, 1.55); F (5.91, -0.29, 3.53); Ca (3.81, 0.21, 3.49); F (1.73, 0.41, 3.90); Ca (0.55, 0.03, 2.12); F (-1.08, 1.72, -1.41); Ca (0.32, 0.00, -1.79); F (1.44, 0.19, -3.63); Ca (3.55, 0.24, -3.34); F (5.67, 0.02, -3.68); Ca (6.46, -0.27, -1.70)


Spider of single atoms of H, O and S, H6S15O17

Start (Å):
S 1.34 -0.01 0.02
S 0.68 1.04 -0.00
S -1.14 0.46 -0.11
H -1.12 -0.64 0.01
O -0.28 -1.16 0.03
O 0.85 -1.01 -0.04
O 2.35 0.98 0.58
O 3.23 1.44 1.05
S 4.22 1.73 0.04
H 4.87 2.07 -0.79
O 0.96 2.26 0.60
S 1.38 3.33 1.10
O 1.67 4.10 0.04
S 1.95 4.91 -0.83
O -0.91 2.24 0.58
H -1.42 3.24 1.05
S -1.70 4.17 0.05
S -2.07 4.82 -0.89
O -2.21 0.92 0.59
H -3.32 1.21 1.02
O -3.97 1.58 -0.03
S -4.84 1.90 -0.92
S -2.34 -0.92 0.60
O -3.35 -1.39 1.04
H -4.08 -1.66 0.07
S -4.88 -2.00 -0.86
S -0.89 -2.40 0.60
H -1.23 -3.33 1.04
O -1.70 -4.12 0.15
O -1.99 -4.82 -0.88
O 1.04 -2.38 0.59
O 1.46 -3.26 0.95
O 1.71 -4.05 0.09
S 2.01 -4.82 -0.88
O 2.34 -0.99 0.66
S 3.37 -1.36 1.03
S 4.16 -1.76 0.05
O 4.78 -1.94 -0.89

Relaxed: H3S6O7, HS3O2, H2S3O, S2O2, 2 O2 and SO
Energy released: 204.8 eV, ±2%

Heated to 2200 K, 1.5 ps at each temperature: 2 HS2O, HO2, 2 HSO, SO2, S2O and 7 other small pieces